# Reaction energies (computed, gas phase, 298.15 K, machine-learned potential, ±3 kJ/mol)

reaction: type | heat of reaction (kJ/mol) | Gibbs energy of reaction (kJ/mol)
CC(=O)NN1CCOC(N(C)C)C1 + chlorine, ClCl = CN(C)C1CN(NC(=O)CCl)CCO1 + hydrogen chloride, Cl: chlorination of a saturated carbon | -104.7 | -99.9
CC(=O)NN1CCOC(N(C)C)C1 + chlorine, ClCl = CC(=O)NN1CCOC(N(C)C)C1Cl + hydrogen chloride, Cl: chlorination of a saturated carbon | -125.2 | -121.5
CC(=O)NN1CCOC(N(C)C)C1 + methane, C = ethane, CC + CN(C)C1CN(NC=O)CCO1: exchange of groups with methane | 36.7 | 33.8
CC(=O)NN1CCOC(N(C)C)C1 + water, O = acetic acid, CC(=O)O + CN(C)C1CN(N)CCO1: hydrolysis of the C(=O)-N bond | 15.2 | 9.1